# Calculated deprotonation enthalpies (gas phase, 298.15 K, from a machine-learned potential, ±0.5 kcal/mol)

## Nc1ccc(CC(=O)C=CCF)cc1

| ion formed | atom | deprotonation enthalpy (kcal/mol) |
| --- | --- | --- |
| Nc1ccc([CH-]C(=O)C=CCF)cc1 | C | 344.6 |
| [NH-]c1ccc(CC(=O)C=CCF)cc1 | N | 359.2 |

## O=C(C=CC(F)F)CBr

| ion formed | atom | deprotonation enthalpy (kcal/mol) |
| --- | --- | --- |
| O=C(C=CC(F)F)[CH-]Br | C | 343.8 |

## O=C(C=CC(F)F)CC1CCC1

| ion formed | atom | deprotonation enthalpy (kcal/mol) |
| --- | --- | --- |
| O=C(C=CC(F)F)[CH-]C1CCC1 | C | 348.5 |

## O=C(C=CC1CC1)Cc1ccccc1

| ion formed | atom | deprotonation enthalpy (kcal/mol) |
| --- | --- | --- |
| O=C(C=CC1CC1)[CH-]c1ccccc1 | C | 348.2 |

## O=C(C=CC1CCC1)COC(F)(F)F

| ion formed | atom | deprotonation enthalpy (kcal/mol) |
| --- | --- | --- |
| O=C(C=CC1CCC1)[CH-]OC(F)(F)F | C | 351.1 |

## O=C(C=CC1CO1)CF

| ion formed | atom | deprotonation enthalpy (kcal/mol) |
| --- | --- | --- |
| O=C(C=CC1CO1)[CH-]F | C | 354.5 |

## O=C(C=CCCO)CC1CCC1

| ion formed | atom | deprotonation enthalpy (kcal/mol) |
| --- | --- | --- |
| O=C(C=CCCO)[CH-]C1CCC1 | C | 348.8 |
| O=C(C=CCC[O-])CC1CCC1 | O | 365.1 |

## O=C(C=CCCO)CCl

| ion formed | atom | deprotonation enthalpy (kcal/mol) |
| --- | --- | --- |
| O=C(C=CCCO)[CH-]Cl | C | 350.5 |
| O=C(C=CCC[O-])CCl | O | 361.7 |

## O=C(C=CCCO)CF

| ion formed | atom | deprotonation enthalpy (kcal/mol) |
| --- | --- | --- |
| O=C(C=CCCO)[CH-]F | C | 348.0 |
| O=C(C=CCC[O-])CF | O | 365.5 |

## O=C(C=CCCl)Cc1ccc(C(F)(F)F)cc1

| ion formed | atom | deprotonation enthalpy (kcal/mol) |
| --- | --- | --- |
| O=C(C=CCCl)[CH-]c1ccc(C(F)(F)F)cc1 | C | 332.6 |

## O=C(C=CCF)CC1CC1

| ion formed | atom | deprotonation enthalpy (kcal/mol) |
| --- | --- | --- |
| O=C(C=CCF)[CH-]C1CC1 | C | 354.7 |

## O=C(C=CCF)Cc1ccccc1

| ion formed | atom | deprotonation enthalpy (kcal/mol) |
| --- | --- | --- |
| O=C(C=CCF)[CH-]c1ccccc1 | C | 342.2 |